Calculated positions (nm), displacements from the relaxed shape (nm), forces (kJ/mol/nm, ±9) and work on the way back, half of force times distance (kJ/mol), distorted molecules. Atoms in the order of the SMILES, hydrogens last

CC#C/C=C(/C(C)C)C1CC1

atom x y z dx dy dz Fx Fy Fz work
C1 -0.1370 -0.3562 0.2136 0.0146 0.0012 0.0075 -3226 -2582 -5608 46.1
C2 -0.0894 -0.2363 0.1806 -0.0001 -0.0059 0.0099 6649 14101 -4585 64.6
C3 -0.0293 -0.1168 0.1406 0.0088 0.0092 0.0033 -5654 -12138 2878 76.0
C4 0.0313 -0.0036 0.0962 0.0085 -0.0028 -0.0105 -1835 -3834 15936 86.1
C5 0.0458 0.0477 -0.0067 0.0019 -0.0036 0.0091 3549 7068 -15806 81.3
C6 0.1087 0.1913 -0.0323 0.0029 0.0027 -0.0001 -2017 -784 2280 4.1
C7 0.1765 0.2500 0.0955 0.0028 0.0058 0.0034 -683 -4998 -1311 17.7
C8 -0.0072 0.2841 -0.0764 -0.0076 -0.0034 0.0063 7873 1027 -7419 55.0
C9 0.0203 -0.0192 -0.1397 0.0112 -0.0063 0.0054 -902 6540 -756 27.7
C10 -0.1113 -0.1146 -0.1548 0.0042 -0.0189 0.0114 -9711 5845 -3660 96.5
C11 0.0105 -0.1477 -0.1777 -0.0081 0.0142 -0.0088 9112 -11355 3388 132.4
H12 -0.0615 -0.4221 0.2187 0.0151 0.0136 0.0017 2058 -2834 495 3.3
H13 -0.2231 -0.3885 0.1301 -0.0010 0.0001 0.0008 2306 284 1334 0.6
H14 -0.1995 -0.3478 0.2857 0.0060 0.0014 -0.0146 -3359 -110 5488 50.2
H15 0.0433 0.0491 0.1949 -0.0106 -0.0075 0.0020 662 480 -1027 6.3
H16 0.1754 0.1760 -0.1130 -0.0067 -0.0025 -0.0029 886 136 -670 2.2
H17 0.2190 0.3354 0.0643 -0.0043 -0.0027 -0.0035 1782 2925 -218 7.4
H18 0.2381 0.1699 0.1411 -0.0101 -0.0054 0.0094 611 803 -601 8.1
H19 0.1041 0.2555 0.1685 0.0030 -0.0097 -0.0023 -1732 1077 1410 9.4
H20 0.0428 0.3878 -0.1096 -0.0030 0.0037 -0.0052 -1089 -1644 1390 5.0
H21 -0.0312 0.2542 -0.1814 0.0176 0.0023 -0.0083 -877 -191 1094 12.5
H22 -0.0756 0.2922 -0.0122 0.0005 -0.0098 -0.0059 -5419 685 4567 18.2
H23 0.0403 0.0509 -0.2349 0.0028 0.0040 -0.0043 -781 -1208 2282 8.4
H24 -0.1894 -0.1282 -0.0819 -0.0120 -0.0150 -0.0023 782 -373 629 2.6
H25 -0.1702 -0.0752 -0.2584 -0.0019 0.0068 0.0010 1249 -999 2558 3.3
H26 0.0465 -0.2332 -0.0756 0.0016 -0.0100 0.0086 -559 2240 -2604 22.8
H27 0.0552 -0.1970 -0.2583 -0.0032 -0.0036 0.0058 326 -158 -1464 4.5

Sum of the work: 852.4 kJ/mol. Energy above the relaxed shape: 876.3 kJ/mol

C=C(C)[C@H](Br)CCC(=O)OC

atom x y z dx dy dz Fx Fy Fz work
C1 0.1984 0.1576 -0.1858 -0.0001 -0.0048 0.0005 -828 3021 -2060 7.7
C2 0.0685 0.1301 -0.1842 0.0003 -0.0033 0.0036 -1518 551 -808 2.6
C3 -0.0371 0.2136 -0.2626 -0.0048 -0.0025 -0.0004 1784 1552 1975 6.6
C4 0.0118 0.0115 -0.1072 -0.0070 -0.0043 0.0021 4492 1675 1243 18.0
Br5 -0.0412 -0.1177 -0.2276 0.0040 0.0050 0.0083 -851 -1500 -1264 10.7
C6 -0.0919 0.0530 -0.0100 0.0005 0.0037 0.0013 950 -2782 1911 3.7
C7 -0.1335 -0.0671 0.0767 0.0000 -0.0012 -0.0019 1323 46 734 0.7
C8 -0.0177 -0.0990 0.1800 0.0073 0.0081 0.0055 -7198 -4202 -1981 48.7
O9 0.0849 -0.0504 0.1807 0.0031 0.0022 -0.0066 5337 2356 1077 -7.3
O10 -0.0626 -0.2130 0.2486 -0.0002 0.0008 0.0020 1801 450 294 -0.3
C11 0.0403 -0.2672 0.3425 0.0050 -0.0087 0.0010 -1465 4224 256 21.9
H12 0.2368 0.2493 -0.2450 -0.0003 0.0012 -0.0051 -628 -1644 1036 3.5
H13 0.2656 0.1061 -0.1286 -0.0033 0.0045 0.0029 1625 -1309 1181 3.9
H14 -0.0855 0.1483 -0.3292 0.0073 -0.0052 -0.0015 -1099 -581 -696 2.0
H15 0.0161 0.2928 -0.3218 -0.0013 0.0010 0.0005 -552 -666 568 -0.2
H16 -0.1054 0.2658 -0.1858 -0.0051 -0.0009 0.0076 732 -881 -1405 6.8
H17 0.1078 -0.0296 -0.0554 0.0062 0.0027 0.0030 -1930 380 -562 6.3
H18 -0.0611 0.1271 0.0611 -0.0053 -0.0048 0.0109 568 654 -102 3.6
H19 -0.1733 0.0839 -0.0610 0.0064 -0.0009 0.0050 -2620 1218 -1524 12.7
H20 -0.1609 -0.1599 0.0229 0.0021 -0.0067 0.0024 306 625 242 1.5
H21 -0.2160 -0.0378 0.1366 0.0044 0.0005 -0.0020 -963 87 493 2.6
H22 -0.0056 -0.3455 0.3942 0.0043 -0.0022 0.0024 -418 -1204 457 -1.0
H23 0.0553 -0.1774 0.4115 -0.0027 0.0020 -0.0009 227 -1486 -456 1.6
H24 0.1306 -0.2857 0.2921 0.0041 0.0024 0.0016 924 -583 -607 -0.7

Sum of the work: 155.8 kJ/mol. Energy above the relaxed shape: 156.8 kJ/mol